Reaction energies, calculated (isolated molecules, 298.15 K, ±0.7 kcal/mol)

{"reaction": "NCc1ccccc1Cl + O[N+](=O)[O-] (nitric acid) → NCc1cc([N+](=O)[O-])ccc1Cl + O (water)", "type": "nitration of the aromatic ring with nitric acid", "reaction_enthalpy_kcal_per_mol": -29.6}
{"reaction": "NCc1ccccc1Cl + ClCl (chlorine) → NC(Cl)c1ccccc1Cl + Cl (hydrogen chloride)", "type": "chlorination of a saturated carbon", "reaction_enthalpy_kcal_per_mol": -32.0}
{"reaction": "NCc1ccccc1Cl + ClCl (chlorine) → NCc1c(Cl)cccc1Cl + Cl (hydrogen chloride)", "type": "chlorination of the aromatic ring", "reaction_enthalpy_kcal_per_mol": -28.3}
{"reaction": "NCc1ccccc1Cl + O[N+](=O)[O-] (nitric acid) → NCc1c(Cl)cccc1[N+](=O)[O-] + O (water)", "type": "nitration of the aromatic ring with nitric acid", "reaction_enthalpy_kcal_per_mol": -26.7}
{"reaction": "NC(=O)[SiH2]OCc1ccc(N)cc1 + C (methane) → CO[SiH2]C(N)=O + Cc1ccc(N)cc1", "type": "exchange of groups with methane", "reaction_enthalpy_kcal_per_mol": 7.3}
{"reaction": "NC(=O)[SiH2]OCc1ccc(N)cc1 + O[N+](=O)[O-] (nitric acid) → NC(=O)[SiH2]OCc1ccc(N)c([N+](=O)[O-])c1 + O (water)", "type": "nitration of the aromatic ring with nitric acid", "reaction_enthalpy_kcal_per_mol": -29.6}
{"reaction": "NC(=O)[SiH2]OCc1ccc(N)cc1 + O (water) → N (ammonia) + Nc1ccc(CO[SiH2]C(=O)O)cc1", "type": "hydrolysis of the C(=O)-N bond", "reaction_enthalpy_kcal_per_mol": 3.1}
{"reaction": "NC(=O)[SiH2]OCc1ccc(N)cc1 + ClCl (chlorine) → NC(=O)[SiH2]OC(Cl)c1ccc(N)cc1 + Cl (hydrogen chloride)", "type": "chlorination of a saturated carbon", "reaction_enthalpy_kcal_per_mol": -31.4}
{"reaction": "NCC1CC1B(O)O + C (methane) → CC1CC1B(O)O + CN (methylamine)", "type": "exchange of groups with methane", "reaction_enthalpy_kcal_per_mol": 5.0}
{"reaction": "NCC1CC1B(O)O + [H][H] (hydrogen) → NCCCCB(O)O", "type": "opening of the three-membered ring with hydrogen", "reaction_enthalpy_kcal_per_mol": -31.0}
{"reaction": "NCC1CC1B(O)O + [H][H] (hydrogen) → CC(CN)CB(O)O", "type": "opening of the three-membered ring with hydrogen", "reaction_enthalpy_kcal_per_mol": -36.7}
{"reaction": "NCC1CC1B(O)O + ClCl (chlorine) → NCC1CC1(Cl)B(O)O + Cl (hydrogen chloride)", "type": "chlorination of a saturated carbon", "reaction_enthalpy_kcal_per_mol": -31.0}